**Geometry, calculated (gas phase, Å, at the energy minimum)**

25
C10H11NO2S
H 3.161 1.541 -0.447
C 1.019 0.315 1.811
H -0.044 -1.672 -1.452
H 0.995 -1.659 2.565
C 0.370 -0.766 2.617
H 1.611 3.487 0.395
H 2.550 -0.739 0.728
H 0.263 -0.492 3.664
O -0.966 -1.289 0.770
H -0.838 0.739 -3.863
H -3.053 -1.742 -1.585
H -0.463 2.191 -2.782
C 2.377 1.427 0.284
H -0.464 0.754 -0.818
C 2.049 0.198 0.922
C -1.014 -1.144 2.124
O -1.979 -1.295 2.809
C -0.653 0.341 -1.801
S 0.441 1.935 1.869
C -0.653 1.132 -2.872
C -2.123 -1.523 -1.074
N -2.227 -1.603 0.196
C 1.583 2.455 0.702
H -1.038 -1.450 -2.898
C -0.904 -1.141 -1.863

Structure: C=CC/C=N\OC(=O)Cc1cccs1